# Conformers of c1cc2c(cn1)CCC[C@@H]1CCC[C@@H]21, calculated (gas phase, atoms numbered as in the SMILES, hydrogens last, machine-learned potential, ±0.4 kJ/mol)

conformer: shape | energy above the lowest (kJ/mol)
1: differs in other angles | 0.0
2: differs in other angles | 13.3
3: differs in other angles | 17.2